**Reaction enthalpies from bond strengths (computed, gas phase, 298.15 K, bond dissociation enthalpies in kJ/mol, machine-learned potential, ±2 kJ/mol)**

CC(=O)OC(N)C(=O)OCC=O + chloromethane, CCl → CC(=O)COC(=O)C(N)OC(C)=O + hydrogen chloride, Cl: ΔH -61.9 kJ/mol
  broken: C-H in CC(=O)OC(N)C(=O)OCC=O 375.7, C-Cl in chloromethane, CCl 349.7
  formed: C-C in CC(=O)COC(=O)C(N)OC(C)=O 356.2, H-Cl in hydrogen chloride, Cl 431.1